Proton affinities (calculated, isolated molecules, 298.15 K, ±2 kJ/mol):

O=C(O)CNC1CC1:

ion formed: atom; proton affinity (kJ/mol)
- O=C(O)C[NH2+]C1CC1: N; 920.3

O=C(O)CNC1CCC1:

- O=C(O)C[NH2+]C1CCC1: N; 937.3

O=C(O)CNC1CO1:

- O=C(O)C[NH2+]C1CO1: N; 887.0
- OC(=[OH+])CNC1CO1: O; 862.3

O=C(O)CNCC(=O)O:

- O=C(O)C[NH2+]CC(=O)O: N; 914.7
- O=C(O)CNCC(O)=[OH+]: O; 886.5